Computed isomers (gas phase, 298.15 K, ±0.01 eV):

C15H23N3O2:

isomer,enthalpy above the lowest of these (eV)
Cc1n[nH]c(CC(=O)[C@]23CCCC[C@@H]2CCCOC3)n1,0.020
Cc1n[nH]c(CC(=O)[C@]23CCCC[C@H]2CCCOC3)n1,0.000

C3H6BBrO2:

isomer,enthalpy above the lowest of these (eV)
OB(O)[C@H]1C[C@H]1Br,0.003
OB(O)[C@H]1C[C@@H]1Br,0.000